Calculated isomers (isolated molecules, 298.15 K):

C9H14O (±0.009 eV)

isomer	enthalpy above the lowest of these (eV)
C=C/C=C(\CC)C(=O)CC	0.000
C=C/C=C(/CC)C(=O)CC	0.135

C15H20O (±0.03 eV)

isomer	enthalpy above the lowest of these (eV)
COc1ccc(C2=CCC[C@@H]2C(C)C)cc1	0.000
CC(C)(C)/C=C(\Oc1ccccc1)C1CC1	0.950
COc1ccc([C@@H]2CCC=C2C(C)C)cc1	0.038
COc1ccc(C2=C[C@@H](C(C)(C)C)C2)cc1	0.843

C11H18N4O3S (±0.013 eV)

isomer	enthalpy above the lowest of these (eV)
O=S(=O)(Cc1nnno1)N[C@@H]1CCC[C@H]2CCC[C@H]21	0.033
O=S(=O)(Cc1nnno1)N[C@@H]1CCC[C@@H]2CCC[C@H]21	0.000
O=S(=O)(Cc1nnno1)N[C@@H]1CCC[C@@H]2CCC[C@@H]21	0.031
O=S(=O)(Cc1nnno1)N[C@@H]1CCC[C@H]2CCC[C@@H]21	0.024

C10H10O3 (±0.02 eV)

isomer	enthalpy above the lowest of these (eV)
COC(=O)CC(=O)c1ccccc1	0.587
CC(=O)c1cccc(CC(=O)O)c1	0.000
O=C[C@@H](CC(=O)O)c1ccccc1	0.313
COC(=O)C(=O)Cc1ccccc1	0.894
C#CCC(=O)C[C@@H](O)c1ccco1	3.316

C5H9NO3 (±0.008 eV)

isomer	enthalpy above the lowest of these (eV)
CN[C@@H](C(=O)O)[C@H]1CO1	0.000
CN[C@@H](C(=O)O)[C@@H]1CO1	0.026

C3H6N4 (±0.014 eV)

isomer	enthalpy above the lowest of these (eV)
NCc1ncn[nH]1	0.000
CNc1cn[nH]n1	0.845
CCc1nnn[nH]1	0.902